Calculated vibrations (gas phase, harmonic)

COC(=O)[C@H]1CC[C@]2(O)C[C@H](OC)C[C@H]2[C@@H]1CC(=O)c1cnns1, C16H22N2O5S

Frequencies (harmonic, cm-1): 19, 25, 28, 38, 58, 74, 88, 108, 121, 127, 151, 166, 171, 180, 190, 200, 224, 238, 257, 263, 269, 285, 305, 328, 336, 371, 403, 435, 449, 460, 468, 477, 518, 532, 582, 597, 624, 632, 641, 682, 723, 745, 768, 781, 812, 831, 849, 856, 878, 890, 892, 909, 946, 962, 972, 996, 1007, 1026, 1052, 1058, 1081, 1091, 1102, 1130, 1133, 1136, 1148, 1156, 1166, 1184, 1186, 1187, 1194, 1199, 1217, 1222, 1237, 1252, 1269, 1273, 1283, 1299, 1311, 1315, 1317, 1323, 1328, 1344, 1355, 1372, 1381, 1392, 1397, 1400, 1408, 1422, 1453, 1477, 1479, 1480, 1484, 1490, 1496, 1497, 1501, 1505, 1517, 1523, 1735, 1765, 2998, 2999, 3020, 3024, 3028, 3028, 3053, 3054, 3058, 3063, 3066, 3068, 3076, 3089, 3106, 3114, 3117, 3139, 3152, 3181, 3247, 3827
Zero-point energy: 988.1 kJ/mol
Entropy at 298.15 K (vibrations below 60 cm^-1 counted as 60): 672.5 J/(mol K)
Rotational constants (GHz): 0.337, 0.136, 0.106

O=[N+]([O-])[C@H]1C[C@@H]2CCCC[C@H]21, C8H13NO2

Frequencies (harmonic, cm-1): 44, 106, 122, 218, 270, 326, 339, 355, 433, 447, 510, 529, 629, 665, 766, 789, 822, 836, 871, 894, 927, 942, 969, 970, 1028, 1036, 1074, 1080, 1133, 1147, 1168, 1191, 1198, 1238, 1260, 1263, 1277, 1294, 1314, 1332, 1348, 1357, 1372, 1379, 1396, 1418, 1431, 1477, 1492, 1493, 1501, 1508, 1600, 3017, 3022, 3023, 3029, 3038, 3045, 3076, 3080, 3082, 3086, 3095, 3146, 3157
Zero-point energy: 547.1 kJ/mol
Entropy at 298.15 K (vibrations below 60 cm^-1 counted as 60): 398.6 J/(mol K)
Rotational constants (GHz): 2.037, 0.843, 0.709

Sc1ccc(Br)cn1, C5H4BrNS

Frequencies (harmonic, cm-1): 84, 181, 243, 268, 281, 324, 411, 488, 506, 635, 741, 768, 836, 910, 944, 983, 1022, 1114, 1143, 1168, 1247, 1310, 1385, 1486, 1593, 1612, 2720, 3194, 3198, 3214
Zero-point energy: 203.4 kJ/mol
Entropy at 298.15 K (vibrations below 60 cm^-1 counted as 60): 368.3 J/(mol K)
Rotational constants (GHz): 5.761, 0.461, 0.427

C[Si](C)(C)[C@H]1COC(=O)[C@@H]1C(N)=O, C8H15NO3Si

Frequencies (harmonic, cm-1): 4, 56, 63, 107, 134, 141, 163, 166, 173, 186, 206, 212, 220, 250, 281, 344, 405, 442, 511, 545, 584, 618, 626, 653, 678, 686, 700, 707, 731, 759, 774, 811, 863, 864, 889, 906, 944, 980, 1050, 1065, 1118, 1149, 1196, 1213, 1239, 1261, 1287, 1293, 1295, 1303, 1332, 1388, 1410, 1450, 1455, 1460, 1469, 1473, 1475, 1530, 1635, 1768, 1815, 3024, 3025, 3027, 3032, 3047, 3056, 3106, 3107, 3110, 3110, 3116, 3127, 3140, 3535, 3688
Zero-point energy: 596.7 kJ/mol
Entropy at 298.15 K (vibrations below 60 cm^-1 counted as 60): 519.9 J/(mol K)
Rotational constants (GHz): 1.007, 0.542, 0.417

O=C(c1nnno1)N(c1nnns1)C(F)(F)F, C4F3N7O2S

Frequencies (harmonic, cm-1): 26, 40, 54, 61, 82, 120, 147, 193, 222, 284, 297, 324, 357, 375, 472, 509, 566, 580, 607, 633, 661, 671, 687, 711, 716, 747, 795, 868, 919, 967, 981, 1042, 1070, 1091, 1205, 1227, 1254, 1281, 1291, 1355, 1416, 1428, 1479, 1568, 1814
Zero-point energy: 198.5 kJ/mol
Entropy at 298.15 K (vibrations below 60 cm^-1 counted as 60): 500.8 J/(mol K)
Rotational constants (GHz): 0.585, 0.426, 0.287

CC(=O)Oc1cccc(CCBr)c1, C10H11BrO2

Frequencies (harmonic, cm-1): 24, 27, 60, 69, 75, 91, 117, 187, 263, 276, 304, 333, 439, 459, 533, 548, 573, 601, 665, 701, 722, 759, 764, 817, 887, 903, 932, 959, 990, 991, 1020, 1035, 1061, 1071, 1098, 1140, 1175, 1179, 1238, 1250, 1277, 1294, 1326, 1341, 1352, 1410, 1479, 1480, 1486, 1487, 1501, 1527, 1641, 1658, 1822, 3060, 3068, 3099, 3110, 3143, 3168, 3179, 3184, 3192, 3199, 3215
Zero-point energy: 496.6 kJ/mol
Entropy at 298.15 K (vibrations below 60 cm^-1 counted as 60): 497.5 J/(mol K)
Rotational constants (GHz): 1.024, 0.225, 0.192